# Conformers of CO[C@@H]1CS[C@@H]([N+](=O)[O-])C1 (calculated, isolated molecules, atoms numbered as in the SMILES, hydrogens last, ±0.4 kJ/mol)

conformer: shape | relative energy (kJ/mol)
1: C1-O2-C3-C4 -75°; S5-C6-N7-O8 -86° | 0.00
2: C1-O2-C3-C4 -167°; S5-C6-N7-O8 97° | 0.65
3: C1-O2-C3-C4 -72°; S5-C6-N7-O8 78° | 2.95
4: C1-O2-C3-C4 -166°; S5-C6-N7-O8 75° | 5.80
5: C1-O2-C3-C4 73°; S5-C6-N7-O8 53° | 14.13